**Bond dissociation enthalpies (computed, isolated molecules, 298.15 K, some bonds left out, ±1.9 kJ/mol)**

O=[N+]([O-])OC1CCCO1

{"bond": "N-O", "radicals_formed": "O=[N+][O-] + [O]C1CCCO1", "bond_dissociation_enthalpy_kj_per_mol": 167.1}
{"bond": "C-O", "radicals_formed": "[O][N+](=O)[O-] + [CH]1CCCO1", "bond_dissociation_enthalpy_kj_per_mol": 356.4}
{"bond": "C-H", "radicals_formed": "O=[N+]([O-])OC1CC[CH]O1 + [H]", "bond_dissociation_enthalpy_kj_per_mol": 400.9}
{"bond": "C-H", "radicals_formed": "O=[N+]([O-])OC1C[CH]CO1 + [H]", "bond_dissociation_enthalpy_kj_per_mol": 413.0}
{"bond": "C-H", "radicals_formed": "O=[N+]([O-])OC1[CH]CCO1 + [H]", "bond_dissociation_enthalpy_kj_per_mol": 415.4}

OC1CC(Br)CO1

{"bond": "C-Br", "radicals_formed": "OC1C[CH]CO1 + [Br]", "bond_dissociation_enthalpy_kj_per_mol": 285.9}
{"bond": "C-H", "radicals_formed": "OC1CC(Br)[CH]O1 + [H]", "bond_dissociation_enthalpy_kj_per_mol": 366.6}
{"bond": "C-H", "radicals_formed": "O[C]1CC(Br)CO1 + [H]", "bond_dissociation_enthalpy_kj_per_mol": 403.6}
{"bond": "C-H", "radicals_formed": "OC1C[C](Br)CO1 + [H]", "bond_dissociation_enthalpy_kj_per_mol": 407.3}
{"bond": "C-H", "radicals_formed": "OC1[CH]C(Br)CO1 + [H]", "bond_dissociation_enthalpy_kj_per_mol": 408.5}
{"bond": "C-O", "radicals_formed": "[OH] + BrC1C[CH]OC1", "bond_dissociation_enthalpy_kj_per_mol": 413.5}
{"bond": "O-H", "radicals_formed": "[O]C1CC(Br)CO1 + [H]", "bond_dissociation_enthalpy_kj_per_mol": 445.6}

OC1CC(Cc2ccccc2)CO1

{"bond": "C-C", "radicals_formed": "OC1C[CH]CO1 + [CH2]c1ccccc1", "bond_dissociation_enthalpy_kj_per_mol": 317.4}
{"bond": "C-H", "radicals_formed": "OC1CC([CH]c2ccccc2)CO1 + [H]", "bond_dissociation_enthalpy_kj_per_mol": 368.0}
{"bond": "C-H", "radicals_formed": "OC1CC(Cc2ccccc2)[CH]O1 + [H]", "bond_dissociation_enthalpy_kj_per_mol": 396.0}
{"bond": "C-H", "radicals_formed": "O[C]1CC(Cc2ccccc2)CO1 + [H]", "bond_dissociation_enthalpy_kj_per_mol": 401.0}
{"bond": "C-H", "radicals_formed": "OC1C[C](Cc2ccccc2)CO1 + [H]", "bond_dissociation_enthalpy_kj_per_mol": 405.2}
{"bond": "C-O", "radicals_formed": "[OH] + [CH]1CC(Cc2ccccc2)CO1", "bond_dissociation_enthalpy_kj_per_mol": 411.8}
{"bond": "C-H", "radicals_formed": "OC1[CH]C(Cc2ccccc2)CO1 + [H]", "bond_dissociation_enthalpy_kj_per_mol": 418.0}
{"bond": "C-C", "radicals_formed": "[CH2]C1COC(O)C1 + [c]1ccccc1", "bond_dissociation_enthalpy_kj_per_mol": 429.5}
{"bond": "O-H", "radicals_formed": "[O]C1CC(Cc2ccccc2)CO1 + [H]", "bond_dissociation_enthalpy_kj_per_mol": 442.4}
{"bond": "C-H", "radicals_formed": "OC1CC(Cc2[c]cccc2)CO1 + [H]", "bond_dissociation_enthalpy_kj_per_mol": 470.4}
{"bond": "C-H", "radicals_formed": "OC1CC(Cc2c[c]ccc2)CO1 + [H]", "bond_dissociation_enthalpy_kj_per_mol": 470.7}
{"bond": "C-H", "radicals_formed": "OC1CC(Cc2cc[c]cc2)CO1 + [H]", "bond_dissociation_enthalpy_kj_per_mol": 472.3}

OC1CC(Cl)CO1

{"bond": "C-Cl", "radicals_formed": "OC1C[CH]CO1 + [Cl]", "bond_dissociation_enthalpy_kj_per_mol": 345.1}
{"bond": "C-H", "radicals_formed": "OC1CC(Cl)[CH]O1 + [H]", "bond_dissociation_enthalpy_kj_per_mol": 381.7}
{"bond": "C-H", "radicals_formed": "OC1C[C](Cl)CO1 + [H]", "bond_dissociation_enthalpy_kj_per_mol": 403.7}
{"bond": "C-H", "radicals_formed": "O[C]1CC(Cl)CO1 + [H]", "bond_dissociation_enthalpy_kj_per_mol": 404.2}
{"bond": "C-O", "radicals_formed": "[OH] + ClC1C[CH]OC1", "bond_dissociation_enthalpy_kj_per_mol": 412.5}
{"bond": "C-H", "radicals_formed": "OC1[CH]C(Cl)CO1 + [H]", "bond_dissociation_enthalpy_kj_per_mol": 416.1}
{"bond": "O-H", "radicals_formed": "[O]C1CC(Cl)CO1 + [H]", "bond_dissociation_enthalpy_kj_per_mol": 445.5}